**Calculated heats of reaction (gas phase, 298.15 K, ±0.7 kcal/mol)**

reaction	type	heat of reaction (kcal/mol)
COC(=O)c1cc(O)n[nH]1 + chlorine, ClCl -> COC(=O)c1[nH]nc(O)c1Cl + hydrogen chloride, Cl	chlorination of the aromatic ring	-23.5
COC(=O)c1cc(S(C)(=O)=O)n[nH]1 + nitric acid, O[N+](=O)[O-] -> COC(=O)c1[nH]nc(S(C)(=O)=O)c1[N+](=O)[O-] + water, O	nitration of the aromatic ring with nitric acid	-17.2
COc1cc(-c2ccccc2)[nH]n1 + nitric acid, O[N+](=O)[O-] -> COc1cc(-c2ccc([N+](=O)[O-])cc2)[nH]n1 + water, O	nitration of the aromatic ring with nitric acid	-30.0
COc1cc(Br)[nH]n1 + chlorine, ClCl -> ClCOc1cc(Br)[nH]n1 + hydrogen chloride, Cl	chlorination of a saturated carbon	-29.1
COc1cc(Br)n[nH]1 + chlorine, ClCl -> COc1[nH]nc(Br)c1Cl + hydrogen chloride, Cl	chlorination of the aromatic ring	-22.6
COc1cc(C#N)[nH]n1 + water, O -> COc1cc(C(N)=O)[nH]n1	addition of water to the C≡N bond	-22.3
COc1cc(C(C)C)[nH]n1 + methane, C -> propane, CCC + COc1cc(C)[nH]n1	exchange of groups with methane	3.7
COc1cc(C(C)C)n[nH]1 + chlorine, ClCl -> CC(C)c1cc(OCCl)[nH]n1 + hydrogen chloride, Cl	chlorination of a saturated carbon	-29.1
COc1cc(C)[nH]n1 + chlorine, ClCl -> COc1n[nH]c(C)c1Cl + hydrogen chloride, Cl	chlorination of the aromatic ring	-26.0
COc1cc(C2CC2)n[nH]1 + chlorine, ClCl -> COc1[nH]nc(C2CC2)c1Cl + hydrogen chloride, Cl	chlorination of the aromatic ring	-24.3
COc1cc(Cc2ccccc2)[nH]n1 + chlorine, ClCl -> COc1cc(Cc2cccc(Cl)c2)[nH]n1 + hydrogen chloride, Cl	chlorination of the aromatic ring	-29.2
COc1cc(N(C)C)n[nH]1 + chlorine, ClCl -> COc1[nH]nc(N(C)C)c1Cl + hydrogen chloride, Cl	chlorination of the aromatic ring	-22.7